Reaction thermochemistry (computed, isolated molecules, 298.15 K, ±0.5 to 1.2 kcal/mol)

{"reaction": "CCc1c(NN)ccc2ncn(C(CC)Oc3ccoc3)c12 + ClCl (chlorine) -> CCc1c(NN)ccc2ncn(C(Oc3ccoc3)C(C)Cl)c12 + Cl (hydrogen chloride)", "type": "chlorination of a saturated carbon", "reaction_enthalpy_kcal_per_mol": -25.8}
{"reaction": "CCc1c(NN)ccc2ncn(C(CC)Oc3ccoc3)c12 + C (methane) -> CCC (propane) + CCc1c(NN)ccc2ncn(COc3ccoc3)c12", "type": "exchange of groups with methane", "reaction_enthalpy_kcal_per_mol": 6.9}
{"reaction": "CCc1c(NN)ccc2ncn(C(CC)Oc3ccoc3)c12 + O[N+](=O)[O-] (nitric acid) -> CCc1c(NN)ccc2ncn(C(CC)Oc3coc([N+](=O)[O-])c3)c12 + O (water)", "type": "nitration of the aromatic ring with nitric acid", "reaction_enthalpy_kcal_per_mol": -23.9}
{"reaction": "CCc1c(NN)ccc2ncn(C(CC)Oc3ccoc3)c12 + ClCl (chlorine) -> CCc1c(NN)ccc2nc(Cl)n(C(CC)Oc3ccoc3)c12 + Cl (hydrogen chloride)", "type": "chlorination of the aromatic ring", "reaction_enthalpy_kcal_per_mol": -24.3}
{"reaction": "CCc1c(NN)ccc2ncn(C(CC)Oc3ccoc3)c12 + O[N+](=O)[O-] (nitric acid) -> CCc1c(NN)ccc2nc([N+](=O)[O-])n(C(CC)Oc3ccoc3)c12 + O (water)", "type": "nitration of the aromatic ring with nitric acid", "reaction_enthalpy_kcal_per_mol": -17.2}
{"reaction": "CCc1c(NN)ccc2ncn(C(CC)Oc3ccoc3)c12 + ClCl (chlorine) -> CCc1c(NN)cc(Cl)c2ncn(C(CC)Oc3ccoc3)c12 + Cl (hydrogen chloride)", "type": "chlorination of the aromatic ring", "reaction_enthalpy_kcal_per_mol": -28.5}
{"reaction": "CCc1c(NN)ccc2ncn(C(CC)Oc3ccoc3)c12 + ClCl (chlorine) -> CCc1c(NN)ccc2ncn(C(CCCl)Oc3ccoc3)c12 + Cl (hydrogen chloride)", "type": "chlorination of a saturated carbon", "reaction_enthalpy_kcal_per_mol": -28.4}
{"reaction": "CN(C)CC(=O)C=CCC(N)=O + C (methane) -> C=CC(=O)CN(C)C + CCC(N)=O", "type": "exchange of groups with methane", "reaction_enthalpy_kcal_per_mol": 7.3}
{"reaction": "CN(C)CC(=O)C=CCC(N)=O + O (water) -> CN(C)CC(=O)CC(O)CC(N)=O", "type": "addition of water to the C=C bond", "reaction_enthalpy_kcal_per_mol": -12.3}
{"reaction": "CN(C)CC(=O)C=CCC(N)=O + Cl (hydrogen chloride) -> CN(C)CC(=O)C(Cl)CCC(N)=O", "type": "addition of hydrogen chloride to the C=C bond", "reaction_enthalpy_kcal_per_mol": -12.0}
{"reaction": "CN(C)CC(=O)C=CCC(N)=O + [H][H] (hydrogen) -> CN(C)CC(=O)CCCC(N)=O", "type": "hydrogenation of the C=C bond", "reaction_enthalpy_kcal_per_mol": -26.8}
{"reaction": "CN(C)CC(=O)C=CCC(N)=O + Br (hydrogen bromide) -> CN(C)CC(=O)C(Br)CCC(N)=O", "type": "addition of hydrogen bromide to the C=C bond", "reaction_enthalpy_kcal_per_mol": -13.1}
{"reaction": "CN(C)CC(=O)C=CCC(N)=O + ClCl (chlorine) -> CN(C)CC(=O)C=CC(Cl)C(N)=O + Cl (hydrogen chloride)", "type": "chlorination of a saturated carbon", "reaction_enthalpy_kcal_per_mol": -25.5}
{"reaction": "CN(C)CC(=O)C=CCC(N)=O + C=CC=C (1,3-butadiene) -> CN(C)CC(=O)C1CC=CCC1CC(N)=O", "type": "Diels-Alder reaction with 1,3-butadiene", "reaction_enthalpy_kcal_per_mol": -36.9}
{"reaction": "CN(C)CC(=O)C=CCC(N)=O + BrBr (bromine) -> CN(C)CC(=O)C(Br)C(Br)CC(N)=O", "type": "addition of bromine to the C=C bond", "reaction_enthalpy_kcal_per_mol": -24.3}
{"reaction": "CC=CCC#N + C=CC=C (1,3-butadiene) -> CC1CC=CCC1CC#N", "type": "Diels-Alder reaction with 1,3-butadiene", "reaction_enthalpy_kcal_per_mol": -40.1}
{"reaction": "CC=CCC#N + O (water) -> CC=CCC(N)=O", "type": "addition of water to the C≡N bond", "reaction_enthalpy_kcal_per_mol": -17.5}
{"reaction": "CC=CCC#N + ClCl (chlorine) -> CC=CC(Cl)C#N + Cl (hydrogen chloride)", "type": "chlorination of a saturated carbon", "reaction_enthalpy_kcal_per_mol": -23.5}
{"reaction": "CC=CCC#N + C (methane) -> C=CC (propene) + CCC#N", "type": "exchange of groups with methane", "reaction_enthalpy_kcal_per_mol": 4.3}
{"reaction": "CC=CCC#N + BrBr (bromine) -> CC(Br)C(Br)CC#N", "type": "addition of bromine to the C=C bond", "reaction_enthalpy_kcal_per_mol": -27.6}
{"reaction": "CC=CCC#N + Br (hydrogen bromide) -> CC(Br)CCC#N", "type": "addition of hydrogen bromide to the C=C bond", "reaction_enthalpy_kcal_per_mol": -18.1}
{"reaction": "CC=CCC#N + ClCl (chlorine) -> N#CCC=CCCl + Cl (hydrogen chloride)", "type": "chlorination of a saturated carbon", "reaction_enthalpy_kcal_per_mol": -26.8}
{"reaction": "CC=CCC#N + Br (hydrogen bromide) -> CCC(Br)CC#N", "type": "addition of hydrogen bromide to the C=C bond", "reaction_enthalpy_kcal_per_mol": -16.3}
{"reaction": "CSc1ccc(Br)c(Cl)c1 + ClCl (chlorine) -> ClCSc1ccc(Br)c(Cl)c1 + Cl (hydrogen chloride)", "type": "chlorination of a saturated carbon", "reaction_enthalpy_kcal_per_mol": -25.8}
{"reaction": "CSc1ccc(Br)c(Cl)c1 + OO (hydrogen peroxide) -> CS(=O)c1ccc(Br)c(Cl)c1 + O (water)", "type": "oxidation of the sulfur atom with hydrogen peroxide", "reaction_enthalpy_kcal_per_mol": -49.7}
{"reaction": "CSc1ccc(Br)c(Cl)c1 + ClCl (chlorine) -> CSc1cc(Cl)c(Br)c(Cl)c1 + Cl (hydrogen chloride)", "type": "chlorination of the aromatic ring", "reaction_enthalpy_kcal_per_mol": -26.5}
{"reaction": "CSc1ccc(Br)c(Cl)c1 + O[N+](=O)[O-] (nitric acid) -> CSc1cc(Cl)c(Br)c([N+](=O)[O-])c1 + O (water)", "type": "nitration of the aromatic ring with nitric acid", "reaction_enthalpy_kcal_per_mol": -22.1}
{"reaction": "CSc1ccc(Br)c(Cl)c1 + Cl (hydrogen chloride) -> CSc1ccc(Cl)c(Cl)c1 + Br (hydrogen bromide)", "type": "exchange of bromine for chlorine", "reaction_enthalpy_kcal_per_mol": 1.1}
{"reaction": "CSc1ccc(Br)c(Cl)c1 + ClCl (chlorine) -> CSc1cc(Cl)c(Br)cc1Cl + Cl (hydrogen chloride)", "type": "chlorination of the aromatic ring", "reaction_enthalpy_kcal_per_mol": -26.4}
{"reaction": "CSc1ccc(Br)c(Cl)c1 + O[N+](=O)[O-] (nitric acid) -> CSc1cc(Cl)c(Br)cc1[N+](=O)[O-] + O (water)", "type": "nitration of the aromatic ring with nitric acid", "reaction_enthalpy_kcal_per_mol": -22.8}
{"reaction": "Nc1nc2ccc(C3CC3)cc2[nH]1 + [H][H] (hydrogen) -> CC(C)c1ccc2nc(N)[nH]c2c1", "type": "opening of the three-membered ring with hydrogen", "reaction_enthalpy_kcal_per_mol": -36.7}
{"reaction": "Nc1nc2ccc(C3CC3)cc2[nH]1 + ClCl (chlorine) -> Nc1nc2c(Cl)cc(C3CC3)cc2[nH]1 + Cl (hydrogen chloride)", "type": "chlorination of the aromatic ring", "reaction_enthalpy_kcal_per_mol": -28.9}
{"reaction": "Nc1nc2ccc(C3CC3)cc2[nH]1 + O[N+](=O)[O-] (nitric acid) -> Nc1nc2c([N+](=O)[O-])cc(C3CC3)cc2[nH]1 + O (water)", "type": "nitration of the aromatic ring with nitric acid", "reaction_enthalpy_kcal_per_mol": -27.5}
{"reaction": "Nc1nc2ccc(C3CC3)cc2[nH]1 + ClCl (chlorine) -> Nc1nc2cc(Cl)c(C3CC3)cc2[nH]1 + Cl (hydrogen chloride)", "type": "chlorination of the aromatic ring", "reaction_enthalpy_kcal_per_mol": -29.1}
{"reaction": "Nc1nc2ccc(C3CC3)cc2[nH]1 + O[N+](=O)[O-] (nitric acid) -> Nc1nc2ccc(C3CC3)c([N+](=O)[O-])c2[nH]1 + O (water)", "type": "nitration of the aromatic ring with nitric acid", "reaction_enthalpy_kcal_per_mol": -31.5}
{"reaction": "Nc1nc2ccc(C3CC3)cc2[nH]1 + ClCl (chlorine) -> Nc1nc2ccc(C3(Cl)CC3)cc2[nH]1 + Cl (hydrogen chloride)", "type": "chlorination of a saturated carbon", "reaction_enthalpy_kcal_per_mol": -29.2}
{"reaction": "Nc1nc2ccc(C3CC3)cc2[nH]1 + ClCl (chlorine) -> Nc1nc2ccc(C3CC3Cl)cc2[nH]1 + Cl (hydrogen chloride)", "type": "chlorination of a saturated carbon", "reaction_enthalpy_kcal_per_mol": -28.2}
{"reaction": "Nc1nc2ccc(C3CC3)cc2[nH]1 + [H][H] (hydrogen) -> CCCc1ccc2nc(N)[nH]c2c1", "type": "opening of the three-membered ring with hydrogen", "reaction_enthalpy_kcal_per_mol": -35.9}
{"reaction": "CSCOC(=O)CC(C)C + C (methane) -> CC(C)C (isobutane) + CSCOC(C)=O", "type": "exchange of groups with methane", "reaction_enthalpy_kcal_per_mol": 2.3}
{"reaction": "CSCOC(=O)CC(C)C + O (water) -> CC(C)CC(=O)O + CSCO", "type": "hydrolysis of the C(=O)-O bond", "reaction_enthalpy_kcal_per_mol": 1.5}
{"reaction": "CSCOC(=O)CC(C)C + ClCl (chlorine) -> CSCOC(=O)C(Cl)C(C)C + Cl (hydrogen chloride)", "type": "chlorination of a saturated carbon", "reaction_enthalpy_kcal_per_mol": -26.7}
{"reaction": "CSCOC(=O)CC(C)C + C (methane) -> CCC(C)C + CSCOC=O", "type": "exchange of groups with methane", "reaction_enthalpy_kcal_per_mol": 10.8}
{"reaction": "CSCOC(=O)CC(C)C + OO (hydrogen peroxide) -> CC(C)CC(=O)OCS(C)=O + O (water)", "type": "oxidation of the sulfur atom with hydrogen peroxide", "reaction_enthalpy_kcal_per_mol": -49.7}
{"reaction": "CSCOC(=O)CC(C)C + ClCl (chlorine) -> CSCOC(=O)CC(C)CCl + Cl (hydrogen chloride)", "type": "chlorination of a saturated carbon", "reaction_enthalpy_kcal_per_mol": -29.2}